Bond strengths (computed, gas phase, 298.15 K, some bonds left out, ±0.5 kcal/mol)

CC(=O)NC1COC(Br)C1:

bond: radicals formed, bond dissociation enthalpy (kcal/mol)
C-C: [CH3] + O=[C]NC1COC(Br)C1, 89.1
C-N: C[C]=O + [NH]C1COC(Br)C1, 98.1
C-N: CC([NH])=O + BrC1C[CH]CO1, 95.3
C-Br: CC(=O)NC1C[CH]OC1 + [Br], 69.9
C-H: [CH2]C(=O)NC1COC(Br)C1 + [H], 98.4
N-H: CC(=O)[N]C1COC(Br)C1 + [H], 108.1
C-H: CC(=O)N[C]1COC(Br)C1 + [H], 94.4
C-H: CC(=O)NC1[CH]OC(Br)C1 + [H], 96.0
C-H: CC(=O)NC1CO[C](Br)C1 + [H], 97.1
C-H: CC(=O)NC1[CH]C(Br)OC1 + [H], 97.6

CC(=O)NC1COC(C(C)=O)C1:

C-C: [CH3] + CC(=O)C1CC(N[C]=O)CO1, 89.1
C-N: C[C]=O + CC(=O)C1CC([NH])CO1, 97.9
C-N: CC([NH])=O + CC(=O)C1C[CH]CO1, 96.8
C-C: CC(=O)NC1C[CH]OC1 + C[C]=O, 80.1
C-C: CC(=O)NC1COC([C]=O)C1 + [CH3], 87.1
C-H: [CH2]C(=O)NC1COC(C(C)=O)C1 + [H], 98.4
N-H: CC(=O)[N]C1COC(C(C)=O)C1 + [H], 109.5
C-H: CC(=O)N[C]1COC(C(C)=O)C1 + [H], 95.6
C-H: CC(=O)NC1CO[C](C(C)=O)C1 + [H], 81.7
C-H: [CH2]C(=O)C1CC(NC(C)=O)CO1 + [H], 96.3
C-H: CC(=O)NC1[CH]C(C(C)=O)OC1 + [H], 101.3

CC(=O)NC1COC(C(C)C)C1:

C-C: [CH3] + CC(C)C1CC(N[C]=O)CO1, 88.4
C-N: C[C]=O + CC(C)C1CC([NH])CO1, 96.8
C-N: CC([NH])=O + CC(C)C1C[CH]CO1, 94.7
C-C: CC(=O)NC1C[CH]OC1 + C[CH]C, 84.8
C-C: C[CH]C1CC(NC(C)=O)CO1 + [CH3], 89.5
C-H: [CH2]C(=O)NC1COC(C(C)C)C1 + [H], 98.4
N-H: CC(=O)[N]C1COC(C(C)C)C1 + [H], 107.0
C-H: CC(=O)N[C]1COC(C(C)C)C1 + [H], 93.9
C-H: CC(=O)NC1[CH]OC(C(C)C)C1 + [H], 93.4
C-H: CC(=O)NC1CO[C](C(C)C)C1 + [H], 92.8
C-H: C[C](C)C1CC(NC(C)=O)CO1 + [H], 97.7
C-H: [CH2]C(C)C1CC(NC(C)=O)CO1 + [H], 101.9
C-H: CC(=O)NC1[CH]C(C(C)C)OC1 + [H], 99.1

CC(=O)NC1COC(C)C1:

C-C: [CH3] + CC1CC(N[C]=O)CO1, 88.4
C-N: C[C]=O + CC1CC([NH])CO1, 96.3
C-N: CC([NH])=O + CC1C[CH]CO1, 94.7
C-C: CC(=O)NC1C[CH]OC1 + [CH3], 86.5
C-H: [CH2]C(=O)NC1COC(C)C1 + [H], 98.4
N-H: CC(=O)[N]C1COC(C)C1 + [H], 107.1
C-H: CC(=O)N[C]1COC(C)C1 + [H], 94.0
C-H: CC(=O)NC1[CH]OC(C)C1 + [H], 93.3
C-H: C[C]1CC(NC(C)=O)CO1 + [H], 92.3
C-H: [CH2]C1CC(NC(C)=O)CO1 + [H], 103.2
C-H: CC(=O)NC1[CH]C(C)OC1 + [H], 99.1

CC(=O)NC1COC(CO)C1:

C-C: [CH3] + O=[C]NC1COC(CO)C1, 88.7
C-N: C[C]=O + [NH]C1COC(CO)C1, 98.7
C-N: CC([NH])=O + OCC1C[CH]CO1, 96.9
C-C: CC(=O)NC1C[CH]OC1 + [CH2]O, 86.8
C-O: [CH2]C1CC(NC(C)=O)CO1 + [OH], 99.3
C-H: [CH2]C(=O)NC1COC(CO)C1 + [H], 98.4
N-H: CC(=O)[N]C1COC(CO)C1 + [H], 109.7
C-H: CC(=O)N[C]1COC(CO)C1 + [H], 95.9
C-H: CC(=O)NC1[CH]OC(CO)C1 + [H], 95.8
C-H: CC(=O)NC1CO[C](CO)C1 + [H], 94.1
C-H: CC(=O)NC1COC([CH]O)C1 + [H], 96.6
O-H: CC(=O)NC1COC(C[O])C1 + [H], 106.8
C-H: CC(=O)NC1[CH]C(CO)OC1 + [H], 99.7

CC(=O)NC1COC(Cc2ccccc2)C1:

C-C: [CH3] + O=[C]NC1COC(Cc2ccccc2)C1, 89.0
C-N: C[C]=O + [NH]C1COC(Cc2ccccc2)C1, 98.4
C-N: CC([NH])=O + [CH]1COC(Cc2ccccc2)C1, 97.6
C-C: CC(=O)NC1C[CH]OC1 + [CH2]c1ccccc1, 77.4
C-C: [CH2]C1CC(NC(C)=O)CO1 + [c]1ccccc1, 107.5
C-H: [CH2]C(=O)NC1COC(Cc2ccccc2)C1 + [H], 98.3
N-H: CC(=O)[N]C1COC(Cc2ccccc2)C1 + [H], 109.1
C-H: CC(=O)N[C]1COC(Cc2ccccc2)C1 + [H], 96.7
C-H: CC(=O)NC1[CH]OC(Cc2ccccc2)C1 + [H], 94.5
C-H: CC(=O)NC1CO[C](Cc2ccccc2)C1 + [H], 92.8
C-H: CC(=O)NC1COC([CH]c2ccccc2)C1 + [H], 92.9
C-H: CC(=O)NC1COC(Cc2[c]cccc2)C1 + [H], 113.2
C-H: CC(=O)NC1COC(Cc2c[c]ccc2)C1 + [H], 112.5
C-H: CC(=O)NC1COC(Cc2cc[c]cc2)C1 + [H], 112.9
C-H: CC(=O)NC1[CH]C(Cc2ccccc2)OC1 + [H], 98.8